Calculated positions (Å), relaxed molecules. Atoms in the order of the SMILES, hydrogens last

## C=C(C)c1cc[nH]n1

C1: at (0.68, 0.83, -1.89)
C2: at (-0.18, 0.69, -0.88)
C3: at (-1.48, 1.44, -0.81)
C4: at (0.11, -0.23, 0.24)
C5: at (1.24, -1.06, 0.45)
C6: at (0.99, -1.69, 1.64)
N7: at (-0.21, -1.24, 2.07)
N8: at (-0.77, -0.35, 1.24)
H9: at (0.47, 1.51, -2.70)
H10: at (1.61, 0.29, -1.93)
H11: at (-1.53, 2.04, 0.10)
H12: at (-2.32, 0.75, -0.78)
H13: at (-1.58, 2.09, -1.68)
H14: at (2.10, -1.17, -0.18)
H15: at (1.56, -2.41, 2.20)
H16: at (-0.70, -1.49, 2.91)

## CS(=O)(=O)/C=C\C=C\c1cccs1

C1: at (-0.49, 3.59, -0.71)
S2: at (-1.27, 3.01, 0.77)
O3: at (-2.18, 1.97, 0.39)
O4: at (-1.74, 4.16, 1.49)
C5: at (0.07, 2.34, 1.69)
C6: at (0.56, 1.10, 1.55)
C7: at (0.13, 0.06, 0.65)
C8: at (0.79, -1.11, 0.58)
C9: at (0.45, -2.22, -0.28)
C10: at (1.12, -3.42, -0.37)
C11: at (0.55, -4.31, -1.32)
C12: at (-0.54, -3.77, -1.94)
S13: at (-0.88, -2.18, -1.38)
H14: at (-1.28, 4.04, -1.31)
H15: at (-0.05, 2.74, -1.23)
H16: at (0.27, 4.32, -0.46)
H17: at (0.48, 3.04, 2.40)
H18: at (1.40, 0.84, 2.19)
H19: at (-0.74, 0.24, 0.04)
H20: at (1.65, -1.28, 1.22)
H21: at (1.98, -3.65, 0.24)
H22: at (0.92, -5.30, -1.53)
H23: at (-1.17, -4.21, -2.69)